## Enthalpies of isomers of C5H8N2O, calculated (isolated molecules, 298.15 K, machine-learned potential, ±0.008 eV)

isomer           relative enthalpy (eV)
C=C/C=N\NC(C)=O  0.108
C=C/C=N/NC(C)=O  0.000